## Calculated heats of reaction (gas phase, 298.15 K, ±3 kJ/mol)

| reaction | type | reaction enthalpy (kJ/mol) | ΔG (kJ/mol) | log10 K |
| --- | --- | --- | --- | --- |
| CS(=O)(=O)C(N)C(=O)NCC(=O)O + ClCl ⇌ CS(=O)(=O)C(N)C(=O)NC(Cl)C(=O)O + Cl | chlorination of a saturated carbon | -100.2 | -100.2 | 17.6 |
| CS(=O)(=O)C(N)C(=O)NCC(=O)O + CN ⇌ CNC(=O)CNC(=O)C(N)S(C)(=O)=O + O | condensation of the acid with methylamine | -24.3 | -25.9 | 4.5 |
| CS(=O)(=O)C(N)C(=O)NCC(=O)O + C ⇌ CC(N)S(C)(=O)=O + O=CNCC(=O)O | exchange of groups with methane | 39.8 | 24.2 | -4.2 |
| CS(=O)(=O)C(N)C(=O)NCC(=O)O + CO ⇌ COC(=O)CNC(=O)C(N)S(C)(=O)=O + O | esterification with methanol | -22.5 | -16.8 | 2.9 |
| CS(=O)(=O)C(N)C(=O)NCC(=O)O + O ⇌ CS(=O)(=O)C(N)C(=O)O + NCC(=O)O | hydrolysis of the C(=O)-N bond | 49.0 | 37.7 | -6.6 |
| CS(=O)(=O)C(N)C(=O)NCC(=O)O + ClCl ⇌ NC(C(=O)NCC(=O)O)S(=O)(=O)CCl + Cl | chlorination of a saturated carbon | -79.3 | -80.3 | 14.1 |
| CS(=O)(=O)C(N)C(=O)NCC(=O)O + C ⇌ CCNC(=O)C(N)S(C)(=O)=O + O=CO | exchange of groups with methane | 41.3 | 29.1 | -5.1 |
| CS(=O)(=O)C(N)C(=O)NCC(=O)O ⇌ CNC(=O)C(N)S(C)(=O)=O + O=C=O | loss of carbon dioxide | -19.3 | -70.4 | 12.3 |
| CS(=O)(=O)C(N)C(=O)NCC=O + ClCl ⇌ CS(=O)(=O)C(N)C(=O)NC(Cl)C=O + Cl | chlorination of a saturated carbon | -103.8 | -105.3 | 18.5 |
| CS(=O)(=O)C(N)C(=O)NCC=O + OO ⇌ CS(=O)(=O)C(N)C(=O)NCC(=O)O + O | oxidation of the C(=O)-H group with hydrogen peroxide | -369.9 | -364.1 | 63.8 |
| CS(=O)(=O)C(N)C(=O)NCC=O + NO ⇌ CS(=O)(=O)C(N)C(=O)NCC=NO + O | oxime formation | -46.4 | -43.2 | 7.6 |
| CS(=O)(=O)C(N)C(=O)NCC=O + C ⇌ CC(N)S(C)(=O)=O + O=CCNC=O | exchange of groups with methane | 37.3 | 22.5 | -4.0 |
| CS(=O)(=O)C(N)C(=O)NCC=O + CN ⇌ CN=CCNC(=O)C(N)S(C)(=O)=O + O | imine formation with methylamine | -21.1 | -15.1 | 2.7 |
| CS(=O)(=O)C(N)C(=O)NCC=O + C ⇌ CC=O + CNC(=O)C(N)S(C)(=O)=O | exchange of groups with methane | 20.2 | 4.3 | -0.8 |
| CS(=O)(=O)C(N)C(=O)NCC=O + ClCl ⇌ CS(=O)(=O)C(N)(Cl)C(=O)NCC=O + Cl | chlorination of a saturated carbon | -104.5 | -102.6 | 18.0 |
| CS(=O)(=O)C(N)C(=O)NCC=O + C#N ⇌ CS(=O)(=O)C(N)C(=O)NCC(O)C#N | addition of hydrogen cyanide to the carbonyl group | -61.7 | -12.5 | 2.2 |
| CS(=O)(=O)C(N)C(=O)NCCN + O ⇌ CS(=O)(=O)C(N)C(=O)O + NCCN | hydrolysis of the C(=O)-N bond | 50.8 | 45.1 | -7.9 |
| CS(=O)(=O)C(N)C(=O)NCCN + ClCl ⇌ CS(=O)(=O)C(N)(Cl)C(=O)NCCN + Cl | chlorination of a saturated carbon | -106.8 | -102.4 | 17.9 |
| CS(=O)(=O)C(N)C(=O)NCCN + C ⇌ CCNC(=O)C(N)S(C)(=O)=O + CN | exchange of groups with methane | 24.6 | 15.1 | -2.7 |
| CS(=O)(=O)C(N)C(=O)NCCN + ClCl ⇌ CS(=O)(=O)C(N)C(=O)NC(Cl)CN + Cl | chlorination of a saturated carbon | -127.8 | -124.4 | 21.8 |
| CS(=O)(=O)C(N)C(=O)NCCN + C ⇌ CCN + CNC(=O)C(N)S(C)(=O)=O | exchange of groups with methane | 25.4 | 12.9 | -2.3 |
| CS(=O)(=O)C(N)C(=O)NCCO + C ⇌ CCNC(=O)C(N)S(C)(=O)=O + CO | exchange of groups with methane | 31.5 | 17.6 | -3.1 |
| CS(=O)(=O)C(N)C(=O)NCCO + O ⇌ CS(=O)(=O)C(N)C(=O)O + NCCO | hydrolysis of the C(=O)-N bond | 47.4 | 38.2 | -6.7 |
| CS(=O)(=O)C(N)C(=O)NCCO ⇌ C=CNC(=O)C(N)S(C)(=O)=O + O | loss of water | 33.6 | -16.7 | 2.9 |
| CS(=O)(=O)C(N)C(=O)NCCO + ClCl ⇌ CS(=O)(=O)C(N)C(=O)NC(Cl)CO + Cl | chlorination of a saturated carbon | -125.2 | -125.3 | 22.0 |
| CS(=O)(=O)C(N)C(=O)NCCO ⇌ CS(=O)(=O)C(N)C(=O)NCC=O + [H][H] | loss of hydrogen from the alcohol | 75.5 | 37.8 | -6.6 |
| CS(=O)(=O)C(N)C(=O)NCCO + ClCl ⇌ CS(=O)(=O)C(N)C(=O)NCC(O)Cl + Cl | chlorination of a saturated carbon | -136.7 | -136.4 | 23.9 |
| CS(=O)(=O)C(N)C(=O)NCCO + C ⇌ CCO + CNC(=O)C(N)S(C)(=O)=O | exchange of groups with methane | 27.3 | 10.2 | -1.8 |